**Bonds broken and formed (computed, isolated molecules, 298.15 K, bond dissociation enthalpies in kcal/mol, ±0.7 kcal/mol)**

C[Si](C)(C)C=CC(=O)CCc1ccccc1 + chlorine (ClCl) → hydrogen chloride (Cl) + C[Si](C)(C=CC(=O)CCc1ccccc1)CCl: ΔH -25.6 kcal/mol
  broken: H-C in C[Si](C)(C)C=CC(=O)CCc1ccccc1 101.3, Cl-Cl in chlorine (ClCl) 57.8
  formed: H-Cl in hydrogen chloride (Cl) 103.0, C-Cl in C[Si](C)(C=CC(=O)CCc1ccccc1)CCl 81.7